## Enthalpies of homolysis, calculated (gas phase, 298.15 K, some bonds left out, machine-learned potential, ±2 kJ/mol)

### CC(C)CCC(CC1CC1)S(C)(=O)=O

bond,radicals formed,enthalpy of homolysis (kJ/mol)
C-H,CC(C)CCC(CC1[CH]C1)S(C)(=O)=O + [H],456
C-H,CC(C)CCC(C[C]1CC1)S(C)(=O)=O + [H],442
C-H,[CH2]S(=O)(=O)C(CCC(C)C)CC1CC1 + [H],436
C-H,[CH2]C(C)CCC(CC1CC1)S(C)(=O)=O + [H],426
C-H,CC(C)[CH]CC(CC1CC1)S(C)(=O)=O + [H],411
C-C,[CH2]C(CCC(C)C)S(C)(=O)=O + [CH]1CC1,406
C-H,CC(C)C[CH]C(CC1CC1)S(C)(=O)=O + [H],404
C-H,C[C](C)CCC(CC1CC1)S(C)(=O)=O + [H],403
C-H,CC(C)CC[C](CC1CC1)S(C)(=O)=O + [H],400
C-H,CC(C)CCC([CH]C1CC1)S(C)(=O)=O + [H],394
C-C,[CH2]CC(C)C + CS(=O)(=O)[CH]CC1CC1,371
C-C,[CH3] + C[CH]CCC(CC1CC1)S(C)(=O)=O,369
C-C,C[CH]C + [CH2]CC(CC1CC1)S(C)(=O)=O,366
C-C,[CH2]C(C)C + [CH2]C(CC1CC1)S(C)(=O)=O,365
C-C,CC(C)CC[CH]S(C)(=O)=O + [CH2]C1CC1,363
C-S,CC(C)CC[CH]CC1CC1 + C[S](=O)=O,299
C-S,CC(C)CCC(CC1CC1)[S](=O)=O + [CH3],294

### CC(=O)CN(C)C(=O)Cc1ccncc1

bond,radicals formed,enthalpy of homolysis (kJ/mol)
C-H,CC(=O)CN(C)C(=O)Cc1[c]cncc1 + [H],472
C-H,CC(=O)CN(C)C(=O)Cc1c[c]ncc1 + [H],448
C-C,[CH2]C(=O)N(C)CC(C)=O + [c]1ccncc1,418
C-H,[CH2]C(=O)CN(C)C(=O)Cc1ccncc1 + [H],405
C-H,[CH2]N(CC(C)=O)C(=O)Cc1ccncc1 + [H],392
C-N,C[N]CC(C)=O + O=[C]Cc1ccncc1,390
C-N,CC(=O)C[N]C(=O)Cc1ccncc1 + [CH3],381
C-H,CC(=O)CN(C)C(=O)[CH]c1ccncc1 + [H],371
C-H,CC(=O)[CH]N(C)C(=O)Cc1ccncc1 + [H],364
C-C,[CH3] + CN(C[C]=O)C(=O)Cc1ccncc1,359
C-N,[CH2]C(C)=O + C[N]C(=O)Cc1ccncc1,356
C-C,C[C]=O + [CH2]N(C)C(=O)Cc1ccncc1,325
C-C,CC(=O)CN(C)[C]=O + [CH2]c1ccncc1,318

### C#CC1=NNCC1

bond,radicals formed,enthalpy of homolysis (kJ/mol)
C-C,[C]#C + [C]1=NNCC1,582
C-H,[C]#CC1=NNCC1 + [H],521
C-H,C#CC1=NN[CH]C1 + [H],372
N-H,C#CC1=N[N]CC1 + [H],351
C-H,C#CC1=NNC[CH]1 + [H],345

### NNc1nnno1

bond,radicals formed,enthalpy of homolysis (kJ/mol)
N-H,[NH]Nc1nnno1 + [H],360
N-H,N[N]c1nnno1 + [H],330
N-N,[NH2] + [NH]c1nnno1,272

### CC(=O)Oc1ccc2ccc([N+](=O)[O-])cc2n1

bond,radicals formed,enthalpy of homolysis (kJ/mol)
C-H,CC(=O)Oc1ccc2ccc([N+](=O)[O-])[c]c2n1 + [H],494
C-H,CC(=O)Oc1ccc2c[c]c([N+](=O)[O-])cc2n1 + [H],485
C-H,CC(=O)Oc1[c]cc2ccc([N+](=O)[O-])cc2n1 + [H],478
C-H,CC(=O)Oc1ccc2[c]cc([N+](=O)[O-])cc2n1 + [H],476
C-H,CC(=O)Oc1c[c]c2ccc([N+](=O)[O-])cc2n1 + [H],475
C-H,[CH2]C(=O)Oc1ccc2ccc([N+](=O)[O-])cc2n1 + [H],412
C-O,CC([O])=O + O=[N+]([O-])c1ccc2cc[c]nc2c1,411
C-C,[CH3] + O=[C]Oc1ccc2ccc([N+](=O)[O-])cc2n1,388
C-O,C[C]=O + [O]c1ccc2ccc([N+](=O)[O-])cc2n1,343
C-N,CC(=O)Oc1ccc2cc[c]cc2n1 + O=[N+][O-],304

### FC1CCCC1C(F)(F)F

bond,radicals formed,enthalpy of homolysis (kJ/mol)
C-F,F[C](F)C1CCCC1F + [F],534
C-F,[F] + FC(F)(F)C1[CH]CCC1,469
C-H,F[C]1CCCC1C(F)(F)F + [H],418
C-H,FC1CCC[C]1C(F)(F)F + [H],416
C-H,FC1[CH]CCC1C(F)(F)F + [H],414
C-H,FC1C[CH]CC1C(F)(F)F + [H],412
C-H,FC1CC[CH]C1C(F)(F)F + [H],411
C-C,FC1[CH]CCC1 + F[C](F)F,411

### Cc1cocc1CCO

bond,radicals formed,enthalpy of homolysis (kJ/mol)
C-H,Cc1co[c]c1CCO + [H],501
C-H,Cc1[c]occ1CCO + [H],501
C-C,Cc1[c]coc1 + [CH2]CO,466
C-C,[CH3] + OCCc1[c]coc1,465
O-H,Cc1cocc1CC[O] + [H],445
C-O,[CH2]Cc1cocc1C + [OH],400
C-H,Cc1cocc1C[CH]O + [H],397
C-H,[CH2]c1cocc1CCO + [H],378
C-H,Cc1cocc1[CH]CO + [H],377
C-C,[CH2]c1cocc1C + [CH2]O,319

### CSCOc1cccc(N(C)C)c1

bond,radicals formed,enthalpy of homolysis (kJ/mol)
C-H,CSCOc1[c]ccc(N(C)C)c1 + [H],473
C-H,CSCOc1c[c]cc(N(C)C)c1 + [H],469
C-H,CSCOc1cc[c]c(N(C)C)c1 + [H],469
C-H,CSCOc1[c]c(N(C)C)ccc1 + [H],461
C-O,CSC[O] + CN(C)c1c[c]ccc1,416
C-H,[CH2]SCOc1cccc(N(C)C)c1 + [H],396
C-N,CSCOc1c[c]ccc1 + C[N]C,395
C-H,CS[CH]Oc1cccc(N(C)C)c1 + [H],388
C-H,[CH2]N(C)c1cccc(OCSC)c1 + [H],376
C-S,[CH3] + CN(C)c1cccc(OC[S])c1,309
C-S,C[S] + [CH2]Oc1cccc(N(C)C)c1,296
C-N,C[N]c1cccc(OCSC)c1 + [CH3],290
C-O,[CH2]SC + CN(C)c1cccc([O])c1,244